Conformers, computed (gas phase, atoms numbered as in the SMILES, hydrogens last, ±0.4 kJ/mol):

CC(=O)O[C@H]1CC[C@H](CCO)C1=O

conformer,shape,relative energy (kJ/mol)
1,C1-C2-O4-C5 -178°; C2-O4-C5-C6 -72°; C7-C8-C9-C10 169°; C8-C9-C10-O11 81°; C9-C10-O11-H27 -54°; hydrogen bond O11-H···O13 1.88 Å,0.0
2,C1-C2-O4-C5 174°; C2-O4-C5-C6 158°; C7-C8-C9-C10 -169°; C8-C9-C10-O11 -47°; C9-C10-O11-H27 83°; hydrogen bond O11-H···O13 2.14 Å,4.0
3,C1-C2-O4-C5 180°; C2-O4-C5-C6 -72°; C7-C8-C9-C10 -53°; C8-C9-C10-O11 -55°; C9-C10-O11-H27 -59°,7.7
4,C1-C2-O4-C5 178°; C2-O4-C5-C6 86°; C7-C8-C9-C10 66°; C8-C9-C10-O11 58°; C9-C10-O11-H27 65°,9.3

CC(=O)O[C@H]1CC[C@@H](CCO)C1=O

conformer,shape,relative energy (kJ/mol)
1,C1-C2-O4-C5 -179°; C2-O4-C5-C6 -71°; C7-C8-C9-C10 166°; C8-C9-C10-O11 47°; C9-C10-O11-H27 -82°; hydrogen bond O11-H···O13 2.15 Å,0.0
2,C1-C2-O4-C5 -179°; C2-O4-C5-C6 -69°; C7-C8-C9-C10 -151°; C8-C9-C10-O11 -49°; C9-C10-O11-H27 -30°; hydrogen bond O11-H···O13 1.99 Å,6.2
3,C1-C2-O4-C5 175°; C2-O4-C5-C6 158°; C7-C8-C9-C10 50°; C8-C9-C10-O11 52°; C9-C10-O11-H27 51°,6.6
4,C1-C2-O4-C5 -175°; C2-O4-C5-C6 -68°; C7-C8-C9-C10 77°; C8-C9-C10-O11 -56°; C9-C10-O11-H27 112°; hydrogen bond O11-H···O3 1.97 Å,7.4
5,C1-C2-O4-C5 -178°; C2-O4-C5-C6 -70°; C7-C8-C9-C10 -65°; C8-C9-C10-O11 -59°; C9-C10-O11-H27 -64°,9.2

CC(=O)O[C@H]1CC[C@H](Cl)C1=O

conformer,shape,relative energy (kJ/mol)
1,C1-C2-O4-C5 -179°; C2-O4-C5-C6 -67°,0.0
2,C1-C2-O4-C5 -178°; C2-O4-C5-C6 -72°,0.4
3,C1-C2-O4-C5 179°; C2-O4-C5-C6 84°,6.0
4,C1-C2-O4-C5 173°; C2-O4-C5-C6 151°,6.3
5,C1-C2-O4-C5 179°; C2-O4-C5-C6 85°,7.0

CC(=O)O[C@H]1CC[C@@H](Cl)C1=O

conformer,shape,relative energy (kJ/mol)
1,C1-C2-O4-C5 174°; C2-O4-C5-C6 150°,0.0
2,C1-C2-O4-C5 -178°; C2-O4-C5-C6 -67°,2.8
3,C1-C2-O4-C5 -177°; C2-O4-C5-C6 -70°,4.5
4,C1-C2-O4-C5 179°; C2-O4-C5-C6 85°,5.0
5,C1-C2-O4-C5 173°; C2-O4-C5-C6 142°,6.8

CC(=O)O[C@H]1CC[C@H](N)C1=O

conformer,shape,relative energy (kJ/mol)
1,C1-C2-O4-C5 -178°; C2-O4-C5-C6 -73°; C7-C8-N9-H21 -155°,0.0
2,C1-C2-O4-C5 -178°; C2-O4-C5-C6 -73°; C7-C8-N9-H21 -178°,1.4
3,C1-C2-O4-C5 178°; C2-O4-C5-C6 85°; C7-C8-N9-H21 84°,4.2
4,C1-C2-O4-C5 174°; C2-O4-C5-C6 147°; C7-C8-N9-H21 -177°,5.0
5,C1-C2-O4-C5 175°; C2-O4-C5-C6 137°; C7-C8-N9-H21 -158°,5.4

CC(=O)O[C@H]1CC[C@@H](N)C1=O

conformer,shape,relative energy (kJ/mol)
1,C1-C2-O4-C5 -179°; C2-O4-C5-C6 -71°; C7-C8-N9-H21 62°,0.0
2,C1-C2-O4-C5 174°; C2-O4-C5-C6 159°; C7-C8-N9-H21 -80°,3.8
3,C1-C2-O4-C5 179°; C2-O4-C5-C6 85°; C7-C8-N9-H21 59°,5.8
4,C1-C2-O4-C5 173°; C2-O4-C5-C6 160°; C7-C8-N9-H21 169°,5.9
5,C1-C2-O4-C5 179°; C2-O4-C5-C6 85°; C7-C8-N9-H21 148°,6.0